Computed bond lengths and angles (isolated molecules, atoms numbered as in the SMILES, hydrogens last):

COc1ccc([C@@H]2N[C@@H]2Oc2ccccc2)cc1:

bond	length (Å)
C1-O2	1.414
O2-C3	1.361
C3:C4	1.396
C4:C5	1.383
C5:C6	1.397
C6-C7	1.483
C7-N8	1.477
N8-C9	1.435
C9-O10	1.388
O10-C11	1.368
C11:C12	1.391
C12:C13	1.394
C13:C14	1.387
C14:C15	1.394
C15:C16	1.385
C6:C17	1.388
C17:C18	1.394
C18:C3	1.392
C9-C7	1.489
C16:C11	1.394

angle	value (degrees)
C1-O2-C3	116.8
O2-C3-C4	115.8
O2-C3-C18	124.4
C4-C3-C18	119.8
C3-C4-C5	119.8
C4-C5-C6	121.0
C5-C6-C7	119.3
C5-C6-C17	118.6
C7-C6-C17	122.0
C6-C7-N8	117.8
C6-C7-C9	121.5
N8-C7-C9	57.9
C7-N8-C9	61.5
N8-C9-O10	112.7

COc1ccc([C@@H]2N[C@H]2Oc2ccccc2)cc1:

bond	length (Å)
C1-O2	1.414
O2-C3	1.360
C3:C4	1.396
C4:C5	1.383
C5:C6	1.399
C6-C7	1.482
C7-N8	1.483
N8-C9	1.436
C9-O10	1.392
O10-C11	1.371
C11:C12	1.391
C12:C13	1.394
C13:C14	1.387
C14:C15	1.394
C15:C16	1.386
C6:C17	1.388
C17:C18	1.395
C18:C3	1.391
C9-C7	1.482
C16:C11	1.393

angle	value (degrees)
C1-O2-C3	116.8
O2-C3-C4	115.7
O2-C3-C18	124.5
C4-C3-C18	119.8
C3-C4-C5	120.0
C4-C5-C6	121.0
C5-C6-C7	119.6
C5-C6-C17	118.6
C7-C6-C17	121.7
C6-C7-N8	117.9
C6-C7-C9	122.0
N8-C7-C9	57.9
C7-N8-C9	61.0
N8-C9-O10	115.7

COc1ccc([C@@H]2N[C@@H]2[S@@](C)=O)cc1:

bond	length (Å)
C1-O2	1.414
O2-C3	1.359
C3:C4	1.396
C4:C5	1.384
C5:C6	1.395
C6-C7	1.489
C7-N8	1.470
N8-C9	1.461
C9-S10	1.789
S10-C11	1.797
S10=O12	1.483
C6:C13	1.389
C13:C14	1.393
C14:C3	1.392
C9-C7	1.482

angle	value (degrees)
C1-O2-C3	116.9
O2-C3-C4	115.8
O2-C3-C14	124.3
C4-C3-C14	119.9
C3-C4-C5	120.1
C4-C5-C6	120.6
C5-C6-C7	121.0
C5-C6-C13	118.9
C7-C6-C13	120.1
C6-C7-N8	116.9
C6-C7-C9	121.9
N8-C7-C9	59.3
C7-N8-C9	60.7
N8-C9-S10	114.9

COc1ccc([C@@H]2N[C@@H]2[S@](C)=O)cc1:

bond	length (Å)
C1-O2	1.415
O2-C3	1.359
C3:C4	1.397
C4:C5	1.383
C5:C6	1.398
C6-C7	1.488
C7-N8	1.464
N8-C9	1.457
C9-S10	1.791
S10-C11	1.797
S10=O12	1.482
C6:C13	1.388
C13:C14	1.394
C14:C3	1.392
C9-C7	1.489

angle	value (degrees)
C1-O2-C3	116.9
O2-C3-C4	115.7
O2-C3-C14	124.5
C4-C3-C14	119.8
C3-C4-C5	119.9
C4-C5-C6	120.9
C5-C6-C7	119.3
C5-C6-C13	118.7
C7-C6-C13	122.0
C6-C7-N8	118.0
C6-C7-C9	122.8
N8-C7-C9	59.1
C7-N8-C9	61.3
N8-C9-S10	114.6

COc1ccc([C@@H]2N[C@H]2[S@](C)=O)cc1:

bond	length (Å)
C1-O2	1.414
O2-C3	1.360
C3:C4	1.396
C4:C5	1.384
C5:C6	1.397
C6-C7	1.483
C7-N8	1.473
N8-C9	1.453
C9-S10	1.800
S10-C11	1.794
S10=O12	1.486
C6:C13	1.389
C13:C14	1.394
C14:C3	1.392
C9-C7	1.483

angle	value (degrees)
C1-O2-C3	116.8
O2-C3-C4	115.8
O2-C3-C14	124.5
C4-C3-C14	119.8
C3-C4-C5	120.0
C4-C5-C6	120.9
C5-C6-C7	119.9
C5-C6-C13	118.6
C7-C6-C13	121.4
C6-C7-N8	117.9
C6-C7-C9	120.7
N8-C7-C9	58.9
C7-N8-C9	60.9
N8-C9-S10	115.4

COc1ccc([C@@H]2N[C@H]2SC)cc1:

bond	length (Å)
C1-O2	1.413
O2-C3	1.361
C3:C4	1.392
C4:C5	1.394
C5:C6	1.388
C6-C7	1.484
C7-N8	1.471
N8-C9	1.468
C9-S10	1.769
S10-C11	1.804
C6:C12	1.397
C12:C13	1.383
C13:C3	1.396
C9-C7	1.485

angle	value (degrees)
C1-O2-C3	116.9
O2-C3-C4	124.5
O2-C3-C13	115.7
C4-C3-C13	119.8
C3-C4-C5	119.6
C4-C5-C6	121.1
C5-C6-C7	121.6
C5-C6-C12	118.6
C7-C6-C12	119.8
C6-C7-N8	117.6
C6-C7-C9	121.6
N8-C7-C9	59.5
C7-N8-C9	60.7
N8-C9-S10	120.3